Computed conformers (isolated molecules, atoms numbered as in the SMILES, hydrogens last, ±0.004 eV)

Nc1ccc([C@@H](Cl)CC[C@H]2CO2)cc1:

conformer	shape	relative energy (eV)
1	H15-N1-C2-C3 -27°; C4-C5-C6-Cl7 125°; C5-C6-C8-C9 63°; C6-C8-C9-C10 69°; C8-C9-C10-C11 -147°	0.000
2	H15-N1-C2-C3 156°; C4-C5-C6-Cl7 -60°; C5-C6-C8-C9 179°; C6-C8-C9-C10 -52°; C8-C9-C10-C11 -133°	0.044
3	H15-N1-C2-C3 -26°; C4-C5-C6-Cl7 117°; C5-C6-C8-C9 59°; C6-C8-C9-C10 176°; C8-C9-C10-C11 -144°	0.044
4	H15-N1-C2-C3 -26°; C4-C5-C6-Cl7 118°; C5-C6-C8-C9 175°; C6-C8-C9-C10 -61°; C8-C9-C10-C11 99°	0.050
5	H15-N1-C2-C3 157°; C4-C5-C6-Cl7 -63°; C5-C6-C8-C9 61°; C6-C8-C9-C10 178°; C8-C9-C10-C11 94°	0.057

Nc1ccc([C@@H](Cl)CCCl)cc1:

conformer	shape	relative energy (eV)
1	H13-N1-C2-C3 27°; C4-C5-C6-Cl7 -58°; C5-C6-C8-C9 58°; C6-C8-C9-Cl10 63°	0.000
2	H13-N1-C2-C3 -26°; C4-C5-C6-Cl7 121°; C5-C6-C8-C9 176°; C6-C8-C9-Cl10 -63°	0.010
3	H13-N1-C2-C3 -156°; C4-C5-C6-Cl7 116°; C5-C6-C8-C9 175°; C6-C8-C9-Cl10 -177°	0.055
4	H13-N1-C2-C3 27°; C4-C5-C6-Cl7 -66°; C5-C6-C8-C9 60°; C6-C8-C9-Cl10 178°	0.056
5	H13-N1-C2-C3 27°; C4-C5-C6-Cl7 -137°; C5-C6-C8-C9 -66°; C6-C8-C9-Cl10 170°	0.139

Nc1ccc([C@@H](Cl)CCOc2ccccc2)cc1:

conformer	shape	relative energy (eV)
1	H19-N1-C2-C3 28°; C4-C5-C6-Cl7 -53°; C5-C6-C8-C9 56°; C6-C8-C9-O10 59°; C8-C9-O10-C11 -176°	0.000
2	H19-N1-C2-C3 156°; C4-C5-C6-Cl7 -52°; C5-C6-C8-C9 56°; C6-C8-C9-O10 59°; C8-C9-O10-C11 -175°	0.000
3	H19-N1-C2-C3 27°; C4-C5-C6-Cl7 -57°; C5-C6-C8-C9 58°; C6-C8-C9-O10 55°; C8-C9-O10-C11 77°	0.070
4	H19-N1-C2-C3 157°; C4-C5-C6-Cl7 -59°; C5-C6-C8-C9 174°; C6-C8-C9-O10 -57°; C8-C9-O10-C11 -77°	0.074

Nc1ccc([C@@H](Cl)CC[SiH3])cc1:

conformer	shape	relative energy (eV)
1	H13-N1-C2-C3 -26°; C4-C5-C6-Cl7 118°; C5-C6-C8-C9 62°; C6-C8-C9-Si10 179°	0.000
2	H13-N1-C2-C3 -157°; C4-C5-C6-Cl7 -63°; C5-C6-C8-C9 61°; C6-C8-C9-Si10 -179°	0.005
3	H13-N1-C2-C3 -156°; C4-C5-C6-Cl7 119°; C5-C6-C8-C9 174°; C6-C8-C9-Si10 -179°	0.017
4	H13-N1-C2-C3 25°; C4-C5-C6-Cl7 117°; C5-C6-C8-C9 59°; C6-C8-C9-Si10 65°	0.029
5	H13-N1-C2-C3 -157°; C4-C5-C6-Cl7 146°; C5-C6-C8-C9 -60°; C6-C8-C9-Si10 -179°	0.036

Nc1ccc([C@@H](Cl)CCc2cccs2)cc1:

conformer	shape	relative energy (eV)
1	H17-N1-C2-C3 -156°; C4-C5-C6-Cl7 118°; C5-C6-C8-C9 59°; C6-C8-C9-C10 58°; C8-C9-C10-C11 -118°	0.000
2	H17-N1-C2-C3 -157°; C4-C5-C6-Cl7 120°; C5-C6-C8-C9 176°; C6-C8-C9-C10 -58°; C8-C9-C10-C11 103°	0.008
3	H17-N1-C2-C3 -157°; C4-C5-C6-Cl7 115°; C5-C6-C8-C9 63°; C6-C8-C9-C10 65°; C8-C9-C10-C11 64°	0.032
4	H17-N1-C2-C3 -26°; C4-C5-C6-Cl7 122°; C5-C6-C8-C9 176°; C6-C8-C9-C10 -60°; C8-C9-C10-C11 -76°	0.037
5	H17-N1-C2-C3 -26°; C4-C5-C6-Cl7 120°; C5-C6-C8-C9 61°; C6-C8-C9-C10 -179°; C8-C9-C10-C11 106°	0.062

Nc1ccc(CC[C@@H](Cl)CO)cc1:

conformer	shape	relative energy (eV)
1	H14-N1-C2-C3 157°; C4-C5-C6-C7 77°; C5-C6-C7-C8 58°; C6-C7-C8-Cl9 63°; C7-C8-C10-O11 -58°	0.000
2	H14-N1-C2-C3 27°; C4-C5-C6-C7 108°; C5-C6-C7-C8 -59°; C6-C7-C8-Cl9 174°; C7-C8-C10-O11 180°	0.051
3	H14-N1-C2-C3 157°; C4-C5-C6-C7 121°; C5-C6-C7-C8 -77°; C6-C7-C8-Cl9 -64°; C7-C8-C10-O11 57°	0.052
4	H14-N1-C2-C3 -156°; C4-C5-C6-C7 85°; C5-C6-C7-C8 177°; C6-C7-C8-Cl9 64°; C7-C8-C10-O11 -59°	0.060
5	H14-N1-C2-C3 27°; C4-C5-C6-C7 90°; C5-C6-C7-C8 -174°; C6-C7-C8-Cl9 173°; C7-C8-C10-O11 178°	0.074